Enthalpies of homolysis, computed (isolated molecules, 298.15 K, from a machine-learned potential, ±2 kJ/mol)

COC(=O)C=CC(=O)OCC(=O)OC

bond	radicals formed	enthalpy of homolysis (kJ/mol)
C-H	COC(=O)C=[C]C(=O)OCC(=O)OC + [H]	476
C-H	COC(=O)[C]=CC(=O)OCC(=O)OC + [H]	476
C-C	[CH]=CC(=O)OC + COC(=O)CO[C]=O	447
C-C	CO[C]=O + [CH]=CC(=O)OCC(=O)OC	442
C-O	C[O] + COC(=O)COC(=O)C=C[C]=O	422
C-O	COC(=O)C=CC(=O)OC[C]=O + C[O]	421
C-H	[CH2]OC(=O)COC(=O)C=CC(=O)OC + [H]	418
C-H	[CH2]OC(=O)C=CC(=O)OCC(=O)OC + [H]	415
C-H	COC(=O)[CH]OC(=O)C=CC(=O)OC + [H]	390
C-O	COC(=O)C=C[C]=O + COC(=O)C[O]	384
C-C	[CH2]OC(=O)C=CC(=O)OC + CO[C]=O	378
C-O	COC(=O)C=CC(=O)OCC([O])=O + [CH3]	376
C-O	[CH3] + COC(=O)COC(=O)C=CC([O])=O	372
C-O	COC(=O)C=CC([O])=O + [CH2]C(=O)OC	352

COC(=O)C=CC(=O)OCS(C)(=O)=O

bond	radicals formed	enthalpy of homolysis (kJ/mol)
C-H	COC(=O)C=[C]C(=O)OCS(C)(=O)=O + [H]	466
C-H	COC(=O)[C]=CC(=O)OCS(C)(=O)=O + [H]	466
C-C	[CH]=CC(=O)OC + CS(=O)(=O)CO[C]=O	445
C-C	CO[C]=O + [CH]=CC(=O)OCS(C)(=O)=O	440
C-H	[CH2]S(=O)(=O)COC(=O)C=CC(=O)OC + [H]	437
C-O	C[O] + CS(=O)(=O)COC(=O)C=C[C]=O	428
C-H	[CH2]OC(=O)C=CC(=O)OCS(C)(=O)=O + [H]	416
C-H	COC(=O)C=CC(=O)O[CH]S(C)(=O)=O + [H]	414
C-O	[CH3] + CS(=O)(=O)COC(=O)C=CC([O])=O	375
C-O	COC(=O)C=C[C]=O + CS(=O)(=O)C[O]	373
C-O	COC(=O)C=CC([O])=O + [CH2]S(C)(=O)=O	369
C-S	COC(=O)C=CC(=O)OC[S](=O)=O + [CH3]	300
C-S	[CH2]OC(=O)C=CC(=O)OC + C[S](=O)=O	276

COC(=O)C=CC1CO1

bond	radicals formed	enthalpy of homolysis (kJ/mol)
C-H	COC(=O)[C]=CC1CO1 + [H]	473
C-H	COC(=O)C=[C]C1CO1 + [H]	465
C-C	[CH]=CC(=O)OC + [CH]1CO1	458
C-C	CO[C]=O + [CH]=CC1CO1	447
C-H	COC(=O)C=CC1[CH]O1 + [H]	436
C-O	C[O] + O=[C]C=CC1CO1	421
C-H	[CH2]OC(=O)C=CC1CO1 + [H]	415
C-H	COC(=O)C=C[C]1CO1 + [H]	377
C-O	[CH3] + [O]C(=O)C=CC1CO1	369